Bond dissociation enthalpy by substituent, computed (gas phase, 298.15 K, ±0.5 kcal/mol):

| substituent | molecule | product | bond dissociation enthalpy (kcal/mol) |
| --- | --- | --- | --- |
| tert-butyl | CCCOC(=O)C(O)C(C)(C)C | CCC[O] + CC(C)(C)C(O)[C]=O | 100.7 |
| chloro | CCCOC(=O)C(O)Cl | CCC[O] + O=[C]C(O)Cl | 103.3 |
| isopropyl | CCCOC(=O)C(O)C(C)C | CCC[O] + CC(C)C(O)[C]=O | 102.1 |
| benzyl | CCCOC(=O)C(O)Cc1ccccc1 | CCC[O] + O=[C]C(O)Cc1ccccc1 | 102.9 |
| H | CCCOC(=O)CO | CCC[O] + O=[C]CO | 101.8 |
| hydroxy | CCCOC(=O)C(O)O | CCC[O] + O=[C]C(O)O | 101.3 |
| formyl | CCCOC(=O)C(O)C=O | CCC[O] + O=[C]C(O)C=O | 100.3 |
| hydroxymethyl | CCCOC(=O)C(O)CO | CCC[O] + O=[C]C(O)CO | 103.2 |
| acetoxy | CCCOC(=O)C(O)OC(C)=O | CCC[O] + CC(=O)OC(O)[C]=O | 101.4 |
| methyl | CCCOC(=O)C(C)O | CCC[O] + CC(O)[C]=O | 101.6 |
| phenyl | CCCOC(=O)C(O)c1ccccc1 | CCC[O] + O=[C]C(O)c1ccccc1 | 102.9 |
| mercapto | CCCOC(=O)C(O)S | CCC[O] + O=[C]C(O)S | 102.0 |